Conformers, computed (gas phase, atoms numbered as in the SMILES, hydrogens last, ±0.1 kcal/mol):

CC(=O)N1[C@H](/N=C/c2ccsc2)NCC[C@@H]1N:

| conformer | shape | relative energy (kcal/mol) |
| --- | --- | --- |
| 1 | C1-C2-N4-C5 173°; N4-C5-N6-C7 107°; N6-C7-C8-C9 -3°; C15-C16-N17-H32 50°; hydrogen bond N17-H···N6 2.29 Å | 0.00 |
| 2 | C1-C2-N4-C5 -19°; N4-C5-N6-C7 125°; N6-C7-C8-C9 -1°; C15-C16-N17-H32 169° | 0.61 |
| 3 | C1-C2-N4-C5 176°; N4-C5-N6-C7 109°; N6-C7-C8-C9 179°; C15-C16-N17-H32 -75° | 0.88 |
| 4 | C1-C2-N4-C5 173°; N4-C5-N6-C7 108°; N6-C7-C8-C9 175°; C15-C16-N17-H32 -69°; hydrogen bond N17-H···N6 2.29 Å | 0.98 |

CC(=O)N1[C@H](/N=C\c2ccsc2)NCC[C@@H]1N:

| conformer | shape | relative energy (kcal/mol) |
| --- | --- | --- |
| 1 | C1-C2-N4-C5 -18°; N4-C5-N6-C7 140°; N6-C7-C8-C9 -144°; C15-C16-N17-H32 -77° | 0.00 |
| 2 | C1-C2-N4-C5 -19°; N4-C5-N6-C7 138°; N6-C7-C8-C9 37°; C15-C16-N17-H32 167° | 0.46 |
| 3 | C1-C2-N4-C5 173°; N4-C5-N6-C7 138°; N6-C7-C8-C9 -144°; C15-C16-N17-H32 -74°; hydrogen bond N17-H···N6 2.23 Å | 1.50 |
| 4 | C1-C2-N4-C5 176°; N4-C5-N6-C7 138°; N6-C7-C8-C9 35°; C15-C16-N17-H32 166°; hydrogen bond N17-H···N6 2.27 Å | 1.68 |

N[C@@H](C(=O)NCc1ccncc1)c1ccncc1:

| conformer | shape | relative energy (kcal/mol) |
| --- | --- | --- |
| 1 | H19-N1-C2-C3 -171°; N1-C2-C3-O4 -157°; C2-C3-N5-C6 165°; C3-N5-C6-C7 -95°; N5-C6-C7-C8 -133° | 0.00 |
| 2 | H19-N1-C2-C3 154°; N1-C2-C3-O4 171°; C2-C3-N5-C6 178°; C3-N5-C6-C7 -90°; N5-C6-C7-C8 -109°; hydrogen bond N5-H···N1 2.13 Å | 1.85 |
| 3 | H19-N1-C2-C3 -87°; N1-C2-C3-O4 172°; C2-C3-N5-C6 -176°; C3-N5-C6-C7 92°; N5-C6-C7-C8 114° | 2.13 |
| 4 | H19-N1-C2-C3 -84°; N1-C2-C3-O4 169°; C2-C3-N5-C6 -174°; C3-N5-C6-C7 87°; N5-C6-C7-C8 -76° | 2.14 |

N#CC[C@@H]1CC[C@@H](C(F)F)C1=O:

| conformer | shape | relative energy (kcal/mol) |
| --- | --- | --- |
| 1 | C2-C3-C4-C5 54°; C6-C7-C8-F9 54° | 0.00 |
| 2 | C2-C3-C4-C5 -63°; C6-C7-C8-F9 -62° | 0.19 |
| 3 | C2-C3-C4-C5 53°; C6-C7-C8-F9 -63° | 1.72 |
| 4 | C2-C3-C4-C5 -64°; C6-C7-C8-F9 -65° | 2.28 |
| 5 | C2-C3-C4-C5 53°; C6-C7-C8-F9 -49° | 2.47 |

CO[C@@H]1[C@H](C#N)S[C@@]2([N+](=O)[O-])[C@@H](OC(F)(F)F)CN[C@H]12:

| conformer | shape | relative energy (kcal/mol) |
| --- | --- | --- |
| 1 | C1-O2-C3-C4 -96°; S7-C8-N9-O10 -8°; C8-C12-O13-C14 -102°; C12-O13-C14-F15 174° | 0.00 |
| 2 | C1-O2-C3-C4 -95°; S7-C8-N9-O10 171°; C8-C12-O13-C14 -150°; C12-O13-C14-F15 -176° | 0.85 |
| 3 | C1-O2-C3-C4 -143°; S7-C8-N9-O10 173°; C8-C12-O13-C14 -102°; C12-O13-C14-F15 174°; hydrogen bond N19-H···O10 2.25 Å | 1.46 |

CO[C@@H]1[C@H](C#N)S[C@]2([N+](=O)[O-])[C@@H](OC(F)(F)F)CN[C@@H]12:

| conformer | shape | relative energy (kcal/mol) |
| --- | --- | --- |
| 1 | C1-O2-C3-C4 -75°; S7-C8-N9-O10 -168°; C8-C12-O13-C14 -87°; C12-O13-C14-F15 179° | 0.00 |
| 2 | C1-O2-C3-C4 -167°; S7-C8-N9-O10 15°; C8-C12-O13-C14 -86°; C12-O13-C14-F15 -61°; hydrogen bond N19-H···O11 2.29 Å | 0.36 |
| 3 | C1-O2-C3-C4 -77°; S7-C8-N9-O10 18°; C8-C12-O13-C14 -151°; C12-O13-C14-F15 -56° | 0.81 |
| 4 | C1-O2-C3-C4 -72°; S7-C8-N9-O10 129°; C8-C12-O13-C14 -94°; C12-O13-C14-F15 174°; hydrogen bond N19-H···O10 2.19 Å | 0.87 |
| 5 | C1-O2-C3-C4 93°; S7-C8-N9-O10 -172°; C8-C12-O13-C14 -88°; C12-O13-C14-F15 -62° | 1.64 |